Reaction thermochemistry (computed, gas phase, 298.15 K, ±2 kJ/mol):

reaction	type	ΔH (kJ/mol)
C=CC=NN(C)C + water, O ⇌ CN(C)N=CCCO	addition of water to the C=C bond	-20.0
C=CC=NN(C)C + hydrogen, [H][H] ⇌ CCC=NN(C)C	hydrogenation of the C=C bond	-100.3
C=CC=NN(C)C + bromine, BrBr ⇌ CN(C)N=CC(Br)CBr	addition of bromine to the C=C bond	-106.9
C=CC=NN(C)C + hydrogen chloride, Cl ⇌ CC(Cl)C=NN(C)C	addition of hydrogen chloride to the C=C bond	-54.7
CC(CN(C)C)C(N)=O + methane, C ⇌ acetamide, CC(N)=O + CCCN(C)C	exchange of groups with methane	28.3
CC(CN(C)C)C(N)=O + methane, C ⇌ CC(C)C(N)=O + trimethylamine, CN(C)C	exchange of groups with methane	26.5
CC(CN(C)C)C(N)=O + chlorine, ClCl ⇌ CN(C)CC(C)(Cl)C(N)=O + hydrogen chloride, Cl	chlorination of a saturated carbon	-120.0
CC(CN(C)C)C(N)=O + chlorine, ClCl ⇌ CC(C(N)=O)C(Cl)N(C)C + hydrogen chloride, Cl	chlorination of a saturated carbon	-142.1
CC(CC#N)N=[N+]=[N-] + water, O ⇌ CC(CC(N)=O)N=[N+]=[N-]	addition of water to the C≡N bond	-76.1
CC(CC#N)N=[N+]=[N-] + acetylene, C#C ⇌ CC(CC#N)n1ccnn1	addition of acetylene to the azide	-273.6
CC(CC#N)N=[N+]=[N-] + methane, C ⇌ hydrogen cyanide, C#N + CCC(C)N=[N+]=[N-]	exchange of groups with methane	35.2
CC(CC#N)N=[N+]=[N-] + methane, C ⇌ ethane, CC + N#CCCN=[N+]=[N-]	exchange of groups with methane	28.9
C=CC=CN(C)C + water, O ⇌ C=CC(O)CN(C)C	addition of water to the C=C bond	-9.6
C=CC=CN(C)C + hydrogen chloride, Cl ⇌ C=CCC(Cl)N(C)C	addition of hydrogen chloride to the C=C bond	-46.4
C=CC=CN(C)C + water, O ⇌ CN(C)C=CCCO	addition of water to the C=C bond	-20.5
C=CC=CN(C)C + ethylene, C=C ⇌ CN(C)C1C=CCCC1	Diels-Alder reaction with ethylene	-138.9
F[SiH2]OCC1CC1 + chlorine, ClCl ⇌ F[SiH2]OC(Cl)C1CC1 + hydrogen chloride, Cl	chlorination of a saturated carbon	-136.9
F[SiH2]OCC1CC1 + methane, C ⇌ methylcyclopropane, CC1CC1 + CO[SiH2]F	exchange of groups with methane	23.8
F[SiH2]OCC1CC1 + hydrogen, [H][H] ⇌ CC(C)CO[SiH2]F	opening of the three-membered ring with hydrogen	-160.9
F[SiH2]OCC1CC1 + hydrogen, [H][H] ⇌ CCCCO[SiH2]F	opening of the three-membered ring with hydrogen	-152.9
PC=CC1CCC1 + hydrogen bromide, Br ⇌ PC(Br)CC1CCC1	addition of hydrogen bromide to the C=C bond	-65.9
PC=CC1CCC1 + water, O ⇌ OC(P)CC1CCC1	addition of water to the C=C bond	-29.4
PC=CC1CCC1 + chlorine, ClCl ⇌ PC=CC1CC(Cl)C1 + hydrogen chloride, Cl	chlorination of a saturated carbon	-128.6
PC=CC1CCC1 + hydrogen, [H][H] ⇌ CCCCC=CP	opening of the four-membered ring with hydrogen	-140.5
CC1=CCC1 + chlorine, ClCl ⇌ CC1=CC(Cl)C1 + hydrogen chloride, Cl	chlorination of a saturated carbon	-131.8
CC1=CCC1 + water, O ⇌ CC1(O)CCC1	addition of water to the C=C bond	-65.2
CC1=CCC1 + hydrogen bromide, Br ⇌ CC1CCC1Br	addition of hydrogen bromide to the C=C bond	-85.6
CC1=CCC1 + hydrogen chloride, Cl ⇌ CC1(Cl)CCC1	addition of hydrogen chloride to the C=C bond	-82.4